# Isomers (computed, isolated molecules, 298.15 K)

## C11H13N3OS (±3 kJ/mol)

isomer: enthalpy above the lowest of these (kJ/mol)
- CSCNC(=O)[C@H](N)c1ccc(C#N)cc1: 0.0
- CSc1ccccc1[C@H](C)Oc1nc[nH]n1: 64.1
- O=C(Nc1ccccc1)N[C@H]1[C@@H]2NCS[C@@H]21: 69.0
- CC(C)c1sncc1[C@H](O)c1cccnn1: 133.0

## C5H8F3NOS (±2 kJ/mol)

- CSCN(C=O)CC(F)(F)F: 0.0
- C/N=C(\CSC)OC(F)(F)F: 60.0
- C/N=C(/COC(F)(F)F)SC: 71.4

## C7H9NO4 (±2 kJ/mol)

- COC(=O)[C@H](CC#N)OC(C)=O: 0.0
- C=C[C@H](O/C=C/C(=O)O)C(N)=O: 47.4
- CC#CCOC(=O)OCC(N)=O: 109.3
- C#CCNC(=O)OCOC(C)=O: 116.4
- COC(=O)C1=CCC[C@H]1[N+](=O)[O-]: 284.3
- O=C(O)C/C=C(/C1CC1)[N+](=O)[O-]: 352.5
- CC#C[C@H](O)CC(=O)C[N+](=O)[O-]: 459.6
- C=CO[C@H](/C=C/[C@@H]1CO1)[N+](=O)[O-]: 546.4

## C13H18ClNO3S (±1.2 kJ/mol)

- CO[C@]12C[C@H]1CC[C@H](Cl)[C@H]2COc1nc(SC)co1: 0.0
- CO[C@]12C[C@H]1CC[C@H](Cl)[C@@H]2COc1nc(SC)co1: 7.8
- CO[C@]12C[C@@H]1CC[C@H](Cl)[C@@H]2COc1nc(SC)co1: 132.0

## C15H19N5OS (±1.3 kJ/mol)

- CC1(CN(N)c2cc(S)cc3cnnc(/C=N\O)c23)CCC1: 0.0
- CC1(CN(N)c2cc(S)cc3cnnc(/C=N/O)c23)CCC1: 5.9

## C11H12O2S (±1 kJ/mol)

- CC(=O)C/C=C/C(=O)Cc1cccs1: 0.0
- CC(=O)C/C=C\C(=O)Cc1cccs1: 1.1